# Conformers, calculated (gas phase, atoms numbered as in the SMILES, hydrogens last, ±0.004 eV)

## CCC(=O)[C@H]1CCO[C@]1(C#N)NC(C)=O

| conformer | shape | ΔE (eV) |
| --- | --- | --- |
| 1 | C1-C2-C3-O4 -15°; C2-C3-C5-C6 156°; O8-C9-N12-C13 175°; C9-N12-C13-C14 -174° | 0.000 |
| 2 | C1-C2-C3-O4 -7°; C2-C3-C5-C6 174°; O8-C9-N12-C13 -59°; C9-N12-C13-C14 167° | 0.043 |
| 3 | C1-C2-C3-O4 94°; C2-C3-C5-C6 160°; O8-C9-N12-C13 176°; C9-N12-C13-C14 -173° | 0.052 |
| 4 | C1-C2-C3-O4 -13°; C2-C3-C5-C6 155°; O8-C9-N12-C13 178°; C9-N12-C13-C14 -172° | 0.053 |
| 5 | C1-C2-C3-O4 -5°; C2-C3-C5-C6 34°; O8-C9-N12-C13 -62°; C9-N12-C13-C14 178° | 0.090 |

## CCC(=O)[C@H]1CNC[C@](Cc2ccc3nnsc3c2)(OC)C1

| conformer | shape | ΔE (eV) |
| --- | --- | --- |
| 1 | C1-C2-C3-O4 3°; C2-C3-C5-C6 99°; C8-C9-C10-C11 176°; C9-C10-C11-C12 -97°; C8-C9-O20-C21 52°; C3 on C5 equatorial; C10 on C9 equatorial; O20 on C9 axial | 0.000 |
| 2 | C1-C2-C3-O4 5°; C2-C3-C5-C6 89°; C8-C9-C10-C11 63°; C9-C10-C11-C12 88°; C8-C9-O20-C21 65°; C3 on C5 equatorial; C10 on C9 equatorial; O20 on C9 axial | 0.032 |
| 3 | C1-C2-C3-O4 -4°; C2-C3-C5-C6 -93°; C8-C9-C10-C11 172°; C9-C10-C11-C12 72°; C8-C9-O20-C21 54°; C3 on C5 equatorial; C10 on C9 equatorial; O20 on C9 axial | 0.077 |
| 4 | C1-C2-C3-O4 -135°; C2-C3-C5-C6 60°; C8-C9-C10-C11 -174°; C9-C10-C11-C12 -81°; C8-C9-O20-C21 -157°; C3 on C5 equatorial; C10 on C9 equatorial; O20 on C9 axial | 0.089 |

## CCC(=O)[C@H]1CNC[C@@](Cc2ccc3nnsc3c2)(OC)C1

| conformer | shape | ΔE (eV) |
| --- | --- | --- |
| 1 | C1-C2-C3-O4 -7°; C2-C3-C5-C6 147°; C8-C9-C10-C11 -169°; C9-C10-C11-C12 109°; C8-C9-O20-C21 77°; C3 on C5 equatorial; C10 on C9 axial; O20 on C9 equatorial | 0.000 |
| 2 | C1-C2-C3-O4 15°; C2-C3-C5-C6 176°; C8-C9-C10-C11 -170°; C9-C10-C11-C12 108°; C8-C9-O20-C21 76°; C3 on C5 equatorial; C10 on C9 axial; O20 on C9 equatorial | 0.029 |
| 3 | C1-C2-C3-O4 -109°; C2-C3-C5-C6 124°; C8-C9-C10-C11 -168°; C9-C10-C11-C12 -64°; C8-C9-O20-C21 -53°; C3 on C5 equatorial; C10 on C9 axial; O20 on C9 equatorial | 0.041 |
| 4 | C1-C2-C3-O4 -6°; C2-C3-C5-C6 -86°; C8-C9-C10-C11 50°; C9-C10-C11-C12 -109°; C8-C9-O20-C21 168°; C3 on C5 equatorial; C10 on C9 axial; O20 on C9 equatorial | 0.080 |
| 5 | C1-C2-C3-O4 -6°; C2-C3-C5-C6 -88°; C8-C9-C10-C11 68°; C9-C10-C11-C12 -87°; C8-C9-O20-C21 -29°; C3 on C5 equatorial; C10 on C9 axial; O20 on C9 equatorial | 0.141 |

## CCC(=O)[C@H]1CNCC[C@H]1C(F)F

| conformer | shape | ΔE (eV) |
| --- | --- | --- |
| 1 | C1-C2-C3-O4 -13°; C2-C3-C5-C6 48°; C9-C10-C11-F12 -69°; C3 on C5 axial; C11 on C10 equatorial | 0.000 |
| 2 | C1-C2-C3-O4 -7°; C2-C3-C5-C6 127°; C9-C10-C11-F12 64°; C3 on C5 axial; C11 on C10 equatorial; hydrogen bond N7-H···O4 2.29 Å | 0.039 |
| 3 | C1-C2-C3-O4 -7°; C2-C3-C5-C6 129°; C9-C10-C11-F12 58°; C3 on C5 axial; C11 on C10 equatorial; hydrogen bond N7-H···O4 2.30 Å | 0.087 |
| 4 | C1-C2-C3-O4 -111°; C2-C3-C5-C6 106°; C9-C10-C11-F12 68°; C3 on C5 axial; C11 on C10 equatorial | 0.119 |
| 5 | C1-C2-C3-O4 98°; C2-C3-C5-C6 129°; C9-C10-C11-F12 -59°; C3 on C5 axial; C11 on C10 equatorial; hydrogen bond N7-H···O4 2.29 Å | 0.143 |

## CCC(=O)CC(C)(C)[C@H](C(C)=O)N1CC[C@]2(C(C)(C)C)O[C@H]12

| conformer | shape | ΔE (eV) |
| --- | --- | --- |
| 1 | C1-C2-C3-O4 10°; C2-C3-C5-C6 122°; C3-C5-C6-C7 67°; C5-C6-C9-C10 -167°; C6-C9-C10-C11 -60° | 0.000 |
| 2 | C1-C2-C3-O4 -1°; C2-C3-C5-C6 -142°; C3-C5-C6-C7 162°; C5-C6-C9-C10 171°; C6-C9-C10-C11 117° | 0.055 |
| 3 | C1-C2-C3-O4 -10°; C2-C3-C5-C6 -85°; C3-C5-C6-C7 84°; C5-C6-C9-C10 -158°; C6-C9-C10-C11 -59° | 0.062 |
| 4 | C1-C2-C3-O4 -6°; C2-C3-C5-C6 -105°; C3-C5-C6-C7 170°; C5-C6-C9-C10 -61°; C6-C9-C10-C11 134° | 0.074 |
| 5 | C1-C2-C3-O4 -83°; C2-C3-C5-C6 119°; C3-C5-C6-C7 -176°; C5-C6-C9-C10 -174°; C6-C9-C10-C11 118° | 0.147 |

## CCC(=O)CC(C)(C)[C@H](C(C)=O)N1CC[C@@]2(C(C)(C)C)O[C@@H]12

| conformer | shape | ΔE (eV) |
| --- | --- | --- |
| 1 | C1-C2-C3-O4 -8°; C2-C3-C5-C6 168°; C3-C5-C6-C7 66°; C5-C6-C9-C10 72°; C6-C9-C10-C11 149° | 0.000 |
| 2 | C1-C2-C3-O4 -7°; C2-C3-C5-C6 158°; C3-C5-C6-C7 70°; C5-C6-C9-C10 -61°; C6-C9-C10-C11 -105° | 0.058 |
| 3 | C1-C2-C3-O4 -18°; C2-C3-C5-C6 -120°; C3-C5-C6-C7 -162°; C5-C6-C9-C10 -55°; C6-C9-C10-C11 155° | 0.105 |
| 4 | C1-C2-C3-O4 -88°; C2-C3-C5-C6 -173°; C3-C5-C6-C7 -51°; C5-C6-C9-C10 -51°; C6-C9-C10-C11 -92° | 0.149 |
| 5 | C1-C2-C3-O4 -6°; C2-C3-C5-C6 161°; C3-C5-C6-C7 -51°; C5-C6-C9-C10 84°; C6-C9-C10-C11 -77° | 0.154 |